# Effects of one substituent, calculated (gas phase, 298.15 K, machine-learned potential, ±3 kJ/mol)

## Addition of methanol to the carbonyl group with CO

substituent: molecule | product | reaction enthalpy (kJ/mol)
cyano: COCC(=O)c1cccc(C#N)c1 | COCC(O)(OC)c1cccc(C#N)c1 | -50
methylsulfonyl: COCC(=O)c1cccc(S(C)(=O)=O)c1 | COCC(O)(OC)c1cccc(S(C)(=O)=O)c1 | -49
chloro: COCC(=O)c1cccc(Cl)c1 | COCC(O)(OC)c1cccc(Cl)c1 | -48
acetoxy: COCC(=O)c1cccc(OC(C)=O)c1 | COCC(O)(OC)c1cccc(OC(C)=O)c1 | -48
methoxycarbonyl: COCC(=O)c1cccc(C(=O)OC)c1 | COCC(O)(OC)c1cccc(C(=O)OC)c1 | -48
cyclopropyl: COCC(=O)c1cccc(C2CC2)c1 | COCC(O)(OC)c1cccc(C2CC2)c1 | -47
carboxy: COCC(=O)c1cccc(C(=O)O)c1 | COCC(O)(OC)c1cccc(C(=O)O)c1 | -46
amino: COCC(=O)c1cccc(N)c1 | COCC(O)(OC)c1cccc(N)c1 | -46
H: COCC(=O)c1ccccc1 | COCC(O)(OC)c1ccccc1 | -46
aminomethyl: COCC(=O)c1cccc(CN)c1 | COCC(O)(OC)c1cccc(CN)c1 | -46
methyl: COCC(=O)c1cccc(C)c1 | COCC(O)(OC)c1cccc(C)c1 | -46
methylthio: COCC(=O)c1cccc(SC)c1 | COCC(O)(OC)c1cccc(SC)c1 | -46
tert-butyl: COCC(=O)c1cccc(C(C)(C)C)c1 | COCC(O)(OC)c1cccc(C(C)(C)C)c1 | -45
dimethylamino: COCC(=O)c1cccc(N(C)C)c1 | COCC(O)(OC)c1cccc(N(C)C)c1 | -45
vinyl: C=Cc1cccc(C(=O)COC)c1 | C=Cc1cccc(C(O)(COC)OC)c1 | -45
phenyl: COCC(=O)c1cccc(-c2ccccc2)c1 | COCC(O)(OC)c1cccc(-c2ccccc2)c1 | -44
carbamoyl: COCC(=O)c1cccc(C(N)=O)c1 | COCC(O)(OC)c1cccc(C(N)=O)c1 | -43
acetamido: COCC(=O)c1cccc(NC(C)=O)c1 | COCC(O)(OC)c1cccc(NC(C)=O)c1 | -43
fluoro: COCC(=O)c1cccc(F)c1 | COCC(O)(OC)c1cccc(F)c1 | -39
ethyl: CCc1cccc(C(=O)COC)c1 | CCc1cccc(C(O)(COC)OC)c1 | -33

## Deprotonation enthalpy

substituent: molecule | product | deprotonation enthalpy (kJ/mol)
nitro: CC(=O)OCCCCC[N+](=O)[O-] | CC(=O)OCCCC[CH-][N+](=O)[O-] | 1463
formyl: CC(=O)OCCCCCC=O | CC(=O)OCCCC[CH-]C=O | 1491
acetyl: CC(=O)CCCCCOC(C)=O | CC(=O)[CH-]CCCCOC(C)=O | 1514
carboxy: CC(=O)OCCCCCC(=O)O | CC(=O)OCCCC[CH-]C(=O)O | 1520
methoxycarbonyl: COC(=O)CCCCCOC(C)=O | COC(=O)[CH-]CCCCOC(C)=O | 1529
methylsulfonyl: CC(=O)OCCCCCS(C)(=O)=O | CC(=O)OCCCC[CH-]S(C)(=O)=O | 1535
cyano: CC(=O)OCCCCCC#N | CC(=O)OCCCC[CH-]C#N | 1546
carbamoyl: CC(=O)OCCCCCC(N)=O | CC(=O)OCCCC[CH-]C(N)=O | 1553

## Imine formation with methylamine with CN

substituent: molecule | product | reaction enthalpy (kJ/mol)
methylsulfonyl: CCC(=O)c1cccc(S(C)(=O)=O)c1 | CCC(=NC)c1cccc(S(C)(=O)=O)c1 + O | 1
cyano: CCC(=O)c1cccc(C#N)c1 | CCC(=NC)c1cccc(C#N)c1 + O | 1
trifluoromethyl: CCC(=O)c1cccc(C(F)(F)F)c1 | CCC(=NC)c1cccc(C(F)(F)F)c1 + O | 2
acetoxy: CCC(=O)c1cccc(OC(C)=O)c1 | CCC(=NC)c1cccc(OC(C)=O)c1 + O | 3
fluoro: CCC(=O)c1cccc(F)c1 | CCC(=NC)c1cccc(F)c1 + O | 3
carbamoyl: CCC(=O)c1cccc(C(N)=O)c1 | CCC(=NC)c1cccc(C(N)=O)c1 + O | 3
ethynyl: C#Cc1cccc(C(=O)CC)c1 | C#Cc1cccc(C(CC)=NC)c1 + O | 4
mercapto: CCC(=O)c1cccc(S)c1 | CCC(=NC)c1cccc(S)c1 + O | 4
methylthio: CCC(=O)c1cccc(SC)c1 | CCC(=NC)c1cccc(SC)c1 + O | 5
hydroxy: CCC(=O)c1cccc(O)c1 | CCC(=NC)c1cccc(O)c1 + O | 5
vinyl: C=Cc1cccc(C(=O)CC)c1 | C=Cc1cccc(C(CC)=NC)c1 + O | 5
phenyl: CCC(=O)c1cccc(-c2ccccc2)c1 | CCC(=NC)c1cccc(-c2ccccc2)c1 + O | 5
acetamido: CCC(=O)c1cccc(NC(C)=O)c1 | CCC(=NC)c1cccc(NC(C)=O)c1 + O | 5
methoxy: CCC(=O)c1cccc(OC)c1 | CCC(=NC)c1cccc(OC)c1 + O | 5
H: CCC(=O)c1ccccc1 | CCC(=NC)c1ccccc1 + O | 6
isopropyl: CCC(=O)c1cccc(C(C)C)c1 | CCC(=NC)c1cccc(C(C)C)c1 + O | 6
bromo: CCC(=O)c1cccc(Br)c1 | CCC(=NC)c1cccc(Br)c1 + O | 6
methyl: CCC(=O)c1cccc(C)c1 | CCC(=NC)c1cccc(C)c1 + O | 6
amino: CCC(=O)c1cccc(N)c1 | CCC(=NC)c1cccc(N)c1 + O | 6
cyclopropyl: CCC(=O)c1cccc(C2CC2)c1 | CCC(=NC)c1cccc(C2CC2)c1 + O | 11